Computed reaction energies (isolated molecules, 298.15 K, ±0.03 eV)

reaction: reaction enthalpy (eV); ΔG (eV)
CC(C)c1cnsc1 + C (methane) → CC (ethane) + CCc1cnsc1: 0.176; 0.124
CC(C)c1cnsc1 + ClCl (chlorine) → CC(C)c1csnc1Cl + Cl (hydrogen chloride): -1.273; -1.245
CC(C)c1cnsc1 + ClCl (chlorine) → CC(CCl)c1cnsc1 + Cl (hydrogen chloride): -1.230; -1.209
CC(C)c1cnsc1 + ClCl (chlorine) → CC(C)(Cl)c1cnsc1 + Cl (hydrogen chloride): -1.338; -1.289
COC(=O)c1ccc(NC(C)=O)o1 + ClCl (chlorine) → CC(=O)Nc1ccc(C(=O)OCCl)o1 + Cl (hydrogen chloride): -1.211; -1.172
COC(=O)c1ccc(NC(C)=O)o1 + O[N+](=O)[O-] (nitric acid) → COC(=O)c1cc([N+](=O)[O-])c(NC(C)=O)o1 + O (water): -1.181; -1.085
COC(=O)c1ccc(NC(C)=O)o1 + O[N+](=O)[O-] (nitric acid) → COC(=O)c1oc(NC(C)=O)cc1[N+](=O)[O-] + O (water): -0.875; -0.823
COC(=O)c1ccc(NC(C)=O)o1 + O (water) → CC(=O)Nc1ccc(C(=O)O)o1 + CO (methanol): 0.208; 0.157